Isomers (computed, gas phase, 298.15 K):

**C5H8F3NO (±0.2 kcal/mol)**

isomer	relative enthalpy (kcal/mol)
CO/C(CC(F)F)=N/CF	0.0
CO/C(CC(F)F)=N\CF	3.7

**C4H5BrN2O3 (±0.5 kcal/mol)**

isomer	relative enthalpy (kcal/mol)
NC(=O)/C=N/OC(=O)CBr	0.0
O=C1C[C@H](Br)CN1[N+](=O)[O-]	47.4
O=C1C[C@H]([N+](=O)[O-])CN1Br	49.1